## Vibrations of NC(=O)/C=C/[C@H](C=O)OC(F)(F)F, C6H6F3NO3, calculated (gas phase, harmonic)

Frequencies (harmonic, cm-1): 28, 41, 60, 69, 93, 119, 147, 150, 200, 209, 268, 358, 403, 455, 474, 509, 533, 567, 632, 639, 676, 713, 728, 865, 886, 941, 953, 1001, 1042, 1079, 1092, 1144, 1203, 1241, 1266, 1278, 1312, 1316, 1369, 1397, 1407, 1630, 1710, 1768, 1796, 2963, 3078, 3184, 3195, 3614, 3756
Zero-point energy: 3.444 eV
Entropy at 298.15 K (vibrations below 60 cm^-1 counted as 60): 490.9 J/(mol K)
Rotational constants (GHz): 1.210, 0.409, 0.332